Electron affinities of radicals (computed, gas phase, 298.15 K, from a machine-learned potential, ±0.03 eV)

radical: anion; electron affinity (eV)
COc1ccc2c(c1)[N]C=C2C1CC1: COc1ccc2c(C3CC3)c[n-]c2c1; 2.190